## Conformers of Cc1ccnnc1S(=O)(=O)CCSc1ccccc1, computed (gas phase, atoms numbered as in the SMILES, hydrogens last, from a machine-learned potential, ±0.1 kcal/mol)

conformer: shape, ΔE (kcal/mol)
- 1: N6-C7-S8-O9 117°; C7-S8-C11-C12 74°; S8-C11-C12-S13 172°; C11-C12-S13-C14 67°; C12-S13-C14-C15 -163°, 0.00
- 2: N6-C7-S8-O9 119°; C7-S8-C11-C12 70°; S8-C11-C12-S13 159°; C11-C12-S13-C14 -68°; C12-S13-C14-C15 -17°, 1.05
- 3: N6-C7-S8-O9 -112°; C7-S8-C11-C12 73°; S8-C11-C12-S13 173°; C11-C12-S13-C14 -63°; C12-S13-C14-C15 -55°, 1.41
- 4: N6-C7-S8-O9 115°; C7-S8-C11-C12 -179°; S8-C11-C12-S13 -179°; C11-C12-S13-C14 66°; C12-S13-C14-C15 63°, 1.99
- 5: N6-C7-S8-O9 116°; C7-S8-C11-C12 -179°; S8-C11-C12-S13 -178°; C11-C12-S13-C14 62°; C12-S13-C14-C15 -137°, 2.03